**Calculated conformers (gas phase, atoms numbered as in the SMILES, hydrogens last, from a machine-learned potential, ±0.4 kJ/mol)**

COc1nc2nonc2c(Br)c1/C=N/O/C=N/O

conformer	shape	energy above the lowest (kJ/mol)
1	C1-O2-C3-N4 0°; C10-C12-C13-N14 40°; C13-N14-O15-C16 -179°; N14-O15-C16-N17 176°; C16-N17-O18-H24 179°	0.0
2	C1-O2-C3-N4 0°; C10-C12-C13-N14 146°; C13-N14-O15-C16 180°; N14-O15-C16-N17 180°; C16-N17-O18-H24 180°	3.2

COc1nc2nonc2c(Br)c1/C=N\O/C=N/O

conformer	shape	energy above the lowest (kJ/mol)
1	C1-O2-C3-N4 5°; C10-C12-C13-N14 -116°; C13-N14-O15-C16 -176°; N14-O15-C16-N17 174°; C16-N17-O18-H24 -179°	0.0
2	C1-O2-C3-N4 0°; C10-C12-C13-N14 -64°; C13-N14-O15-C16 177°; N14-O15-C16-N17 -179°; C16-N17-O18-H24 179°	1.0

COc1nc2nonc2c(Br)c1/C=N\O/C=N\O

conformer	shape	energy above the lowest (kJ/mol)
1	C1-O2-C3-N4 -7°; C10-C12-C13-N14 119°; C13-N14-O15-C16 171°; N14-O15-C16-N17 -172°; C16-N17-O18-H24 -178°	0.0
2	C1-O2-C3-N4 1°; C10-C12-C13-N14 -64°; C13-N14-O15-C16 178°; N14-O15-C16-N17 -178°; C16-N17-O18-H24 180°	1.6

C=CC[C@H](CF)C(=O)O

conformer	shape	energy above the lowest (kJ/mol)
1	C1-C2-C3-C4 -114°; C2-C3-C4-C5 66°; C3-C4-C5-F6 62°; C3-C4-C7-O8 120°; C4-C7-O9-H18 180°	0.0
2	C1-C2-C3-C4 116°; C2-C3-C4-C5 -66°; C3-C4-C5-F6 -64°; C3-C4-C7-O8 -1°; C4-C7-O9-H18 -179°	0.7
3	C1-C2-C3-C4 -113°; C2-C3-C4-C5 -177°; C3-C4-C5-F6 62°; C3-C4-C7-O8 65°; C4-C7-O9-H18 178°	1.7
4	C1-C2-C3-C4 115°; C2-C3-C4-C5 -169°; C3-C4-C5-F6 -63°; C3-C4-C7-O8 7°; C4-C7-O9-H18 -179°	2.2
5	C1-C2-C3-C4 118°; C2-C3-C4-C5 -179°; C3-C4-C5-F6 178°; C3-C4-C7-O8 61°; C4-C7-O9-H18 -180°	2.7